Geometry, computed (gas phase, Å, at the energy minimum):

37
C12H20ClNO2Si
H -3.418 -2.884 0.653
H -2.076 -3.787 2.593
Cl 3.067 2.436 -2.127
C -1.892 -2.781 2.203
C -0.104 0.008 1.343
C 0.324 -0.848 -0.824
N 0.587 0.373 -1.321
H 0.400 -1.653 -1.545
H 0.907 2.037 -2.895
C -0.024 -1.113 0.496
H 1.525 6.247 -2.274
H -3.998 -2.217 2.173
H 0.110 2.155 1.484
H 1.584 4.310 -3.658
H 0.263 -4.068 -0.950
O 0.734 2.650 -0.946
C 0.159 1.273 0.862
H -0.376 -0.112 2.385
H 0.905 -4.424 2.555
H -0.904 -4.978 0.002
H 1.995 -3.487 1.530
C 1.302 2.789 -2.222
C -3.144 -2.253 1.499
C 1.516 5.295 -1.747
H -1.669 -2.165 3.080
H -1.443 -3.617 -0.980
C -0.637 -3.977 -0.339
H 1.285 -2.752 2.965
H -0.005 4.315 -2.889
C 0.502 1.384 -0.487
C 1.090 -3.434 2.136
H 0.546 4.610 -0.229
C 1.065 4.203 -2.706
H -2.983 -1.245 1.114
O 0.635 5.467 -0.651
Si -0.364 -2.848 1.122
H 2.534 5.092 -1.405
SMILES: CC[Si](C)(C)c1ccc(O[C@H](Cl)CCO)nc1

37
C16H19NSi
C -2.038 -0.066 -0.210
H 1.323 3.664 0.010
H -0.588 -4.270 3.344
H 2.826 -2.198 1.829
C -4.589 1.757 -1.950
H 1.560 -1.438 -2.097
C 1.619 2.687 -0.372
H 0.092 1.570 0.679
H -4.666 -0.084 -0.911
H 0.200 -0.322 -1.959
C 1.215 -3.317 2.668
C 1.751 -2.318 1.860
H -3.587 3.544 -2.711
C -2.397 2.060 -1.542
H 1.588 1.726 1.568
C -1.333 -0.823 0.424
C 3.582 -0.267 0.172
H 4.061 0.489 -0.452
C -3.537 2.618 -2.167
C -0.453 -1.666 1.168
H 1.177 2.571 -1.362
Si 1.723 -0.144 0.002
N -4.125 0.703 -1.219
C -0.162 -3.495 2.722
H 1.793 0.277 -2.433
H -2.067 -2.799 2.013
C -2.786 0.868 -0.958
H 3.956 -1.240 -0.149
H -1.401 2.468 -1.507
H 1.869 -3.952 3.248
C 1.179 1.560 0.568
H 3.908 -0.100 1.200
H -5.618 1.812 -2.255
C 0.945 -1.471 1.092
C 1.270 -0.432 -1.789
H 2.702 2.702 -0.501
C -0.994 -2.673 1.976
SMILES: CC[Si](C)(C)c1ccccc1C#Cc1ccc[nH]1

46
C21H23NSi
C 1.387 -0.697 -1.490
H -3.825 3.107 0.794
H 0.589 3.510 2.871
H -1.679 -0.606 -1.477
C 2.953 -4.064 1.946
H -1.429 -0.809 1.056
C 1.840 -1.882 0.583
C 1.603 2.507 -0.201
C 3.069 -3.994 0.582
C -0.676 2.651 1.362
H 2.625 3.397 1.455
H -3.833 2.088 -2.569
H 2.116 -1.671 -3.276
H -2.310 -2.162 0.362
H -2.106 2.136 -2.968
C 1.678 3.036 1.079
H 3.379 -4.900 2.483
C -2.847 2.388 -2.210
H -3.180 -0.878 1.194
C 2.607 -2.799 -1.542
H 2.483 2.444 -0.828
C 2.277 -3.048 2.660
H -3.599 1.574 1.641
C 0.538 3.100 1.873
C 1.288 -0.785 -0.116
H 2.192 -3.117 3.735
H -4.748 1.685 0.313
C -2.478 -0.315 -0.790
C -3.772 2.025 0.663
H -3.415 -0.590 -1.285
C 0.386 2.031 -0.691
C -0.794 2.121 0.070
N 0.335 1.526 -2.007
Si -2.462 1.551 -0.588
H -1.560 2.726 1.983
C 0.803 0.380 -2.316
C 2.516 -2.903 -0.132
C 2.052 -1.735 -2.198
H 3.585 -4.771 0.033
C 1.733 -1.981 1.994
H 0.757 0.134 -3.377
C -2.342 -1.086 0.527
H 1.216 -1.197 2.533
H -2.848 3.473 -2.091
H 3.117 -3.578 -2.094
H 0.780 -0.021 0.453
SMILES: CC[Si](C)(C)c1ccccc1/N=C\c1ccc2ccccc2c1

52
C16H29N5OSi
H 4.583 -1.923 2.410
N -1.940 0.972 -1.943
H -3.901 0.668 -2.478
C 3.789 -0.054 -1.052
C 4.625 -1.787 1.329
C -3.362 1.014 -1.591
N -2.855 -1.113 -0.554
H -0.047 1.338 -1.149
C -2.251 -1.513 1.792
H 3.182 0.786 -1.392
H -2.364 -2.234 2.606
H -3.484 2.718 -0.251
H 5.673 -1.681 1.041
H 1.505 0.777 2.751
H -1.179 2.683 -0.912
H -0.623 1.389 -3.497
H -2.385 -3.707 -0.855
C 3.554 2.536 1.212
O -4.563 0.107 0.306
H 2.465 2.506 1.261
H -0.012 -3.345 -0.761
H -2.790 -0.612 2.079
C 1.065 0.010 2.127
H 4.825 0.140 -1.337
C -2.840 -2.098 0.508
H -1.331 1.203 0.054
C 4.176 1.230 1.719
C -0.797 -1.189 1.597
C -3.658 -0.026 -0.503
H 3.449 -0.946 -1.578
N -0.646 -2.778 -0.225
H -2.275 1.025 -4.003
H -1.986 -4.035 0.840
C -3.920 2.373 -1.187
H -2.051 -1.027 -1.161
H -3.860 -2.431 0.691
H 5.266 1.290 1.650
N 1.239 -1.597 0.388
N -0.234 -0.256 2.345
H -4.993 2.295 -1.037
Si 3.630 -0.303 0.791
H -3.726 3.113 -1.962
C -1.674 1.537 -3.254
H 3.827 2.721 0.173
H 4.235 -2.690 0.859
H 3.957 1.095 2.783
C -1.087 1.589 -0.936
H 3.888 3.392 1.798
C -1.981 -3.270 0.057
H -1.886 2.613 -3.311
C -0.043 -1.863 0.602
C 1.814 -0.643 1.158
SMILES: CC[Si](C)(C)c1cnc2c(n1)NC[C@H](NC(=O)[C@@H](C)N(C)C)C2

37
C12H19ClN4Si
N -1.763 -3.042 -1.389
C 1.561 -1.967 -1.590
C -4.250 -2.263 -0.438
H -2.478 -3.728 -1.546
H 0.304 3.665 1.273
C 1.084 0.216 -0.528
C 0.081 2.671 0.880
H 2.247 -2.670 -2.039
H 3.894 1.554 0.997
H -0.710 2.764 0.136
C 2.236 3.000 -1.254
H -3.015 -0.979 1.656
C 2.620 0.576 2.446
H -4.055 0.128 0.734
H -2.289 0.260 0.611
H 2.626 -0.389 1.939
C 0.186 -2.252 -1.435
C -3.121 -0.429 0.714
C -1.927 -1.829 -0.823
H 2.984 2.663 1.998
C 2.919 1.711 1.462
C -0.635 -1.265 -0.823
H -4.117 -3.081 0.282
Cl 3.649 -0.328 -1.275
H -0.303 2.059 1.696
H -4.387 -2.682 -1.435
H -5.158 -1.724 -0.181
N -3.144 -1.330 -0.431
H 3.114 2.574 -1.737
N -0.493 -3.343 -1.793
H 1.639 0.696 2.907
N -0.206 -0.060 -0.383
C 1.967 -0.747 -1.132
H 1.465 3.141 -2.013
Si 1.612 1.914 0.132
H 3.357 0.534 3.247
H 2.506 3.984 -0.866
SMILES: CC[Si](C)(C)c1nc2c(N(C)C)[nH]nc2cc1Cl

33
C8H17N5O2Si
C 1.436 1.648 2.216
C 1.933 2.428 3.411
N -0.427 0.472 0.577
H 1.085 0.657 2.502
H 2.869 2.398 0.669
H -2.986 -1.713 -3.197
H 2.271 3.416 3.103
C 0.856 -1.485 -2.013
C 2.490 1.506 1.165
H -2.588 -2.098 1.081
H -3.428 -0.112 -2.591
C -0.247 -2.180 -1.209
H 1.745 -2.110 -2.079
H 1.146 -0.546 -1.541
N -1.297 2.453 0.018
N -1.879 1.541 -0.718
H -3.934 -1.386 0.184
H -0.482 -3.155 -1.648
N -1.356 0.368 -0.388
C -3.034 -1.993 0.091
C -2.601 -0.809 -2.722
H 0.534 -1.265 -3.031
H 1.132 2.546 4.138
O 0.339 2.413 1.679
H 2.763 1.900 3.876
O 3.931 0.419 -0.091
Si -1.833 -1.221 -1.091
H 0.101 -2.376 -0.192
H 4.161 -0.503 -0.223
C -0.423 1.775 0.792
H -1.880 -0.348 -3.396
H -3.329 -2.986 -0.253
N 2.930 0.346 0.883
SMILES: CC[Si](C)(C)n1nnc(O[C@H](C)/C=N/O)n1